**Calculated reaction enthalpies from bond strengths (gas phase, 298.15 K, bond dissociation enthalpies in kcal/mol, machine-learned potential, ±0.5 kcal/mol)**

C=CCCC(C)C(N)=O + chloromethane, CCl → C=CC(C)CC(C)C(N)=O + hydrogen chloride, Cl: ΔH -9.1 kcal/mol
  broken: C-H in C=CCCC(C)C(N)=O 85.9, C-Cl in chloromethane, CCl 83.6
  formed: C-C in C=CC(C)CC(C)C(N)=O 75.6, H-Cl in hydrogen chloride, Cl 103.0

NCc1cnc(Br)s1 + hydrogen sulfide, S → NS + Cc1cnc(Br)s1: ΔH 8.1 kcal/mol
  broken: N-C in NCc1cnc(Br)s1 71.8, S-H in hydrogen sulfide, S 90.9
  formed: N-S in NS 66.6, C-H in Cc1cnc(Br)s1 88.0

NCC1(N)COCO1 + water, O → hydroxylamine, NO + CC1(N)COCO1: ΔH 40.9 kcal/mol
  broken: N-C in NCC1(N)COCO1 88.8, O-H in water, O 118.6
  formed: N-O in hydroxylamine, NO 63.6, C-H in CC1(N)COCO1 102.9